# Computed vibrations (isolated molecules, harmonic)

## CS[C@H]1N[C@H]1C=O, C4H7NOS

Frequencies (harmonic, cm-1): 51, 114, 142, 159, 227, 248, 394, 430, 698, 737, 752, 795, 885, 944, 965, 980, 1012, 1089, 1119, 1191, 1196, 1310, 1336, 1362, 1406, 1417, 1477, 1490, 1768, 2965, 3049, 3140, 3146, 3152, 3163, 3440
Zero-point energy: 68.3 kcal/mol
Entropy at 298.15 K (vibrations below 60 cm^-1 counted as 60): 371.0 J/(mol K)
Rotational constants (GHz): 4.118, 1.534, 1.330

## CS[C@H]1N[C@@H]1C=O, C4H7NOS

Frequencies (harmonic, cm-1): 58, 112, 129, 173, 242, 274, 310, 444, 724, 738, 752, 847, 881, 961, 976, 982, 1024, 1076, 1103, 1160, 1212, 1287, 1329, 1353, 1410, 1418, 1476, 1493, 1759, 2979, 3050, 3139, 3143, 3154, 3186, 3453
Zero-point energy: 68.3 kcal/mol
Entropy at 298.15 K (vibrations below 60 cm^-1 counted as 60): 371.7 J/(mol K)
Rotational constants (GHz): 6.363, 1.119, 1.058

## CS[C@H]1N[C@H]1Cl, C3H6ClNS

Frequencies (harmonic, cm-1): 60, 130, 164, 207, 308, 417, 478, 674, 736, 745, 834, 892, 980, 992, 1086, 1106, 1155, 1181, 1287, 1332, 1346, 1363, 1478, 1491, 3049, 3140, 3149, 3151, 3201, 3494
Zero-point energy: 56.6 kcal/mol
Entropy at 298.15 K (vibrations below 60 cm^-1 counted as 60): 356.1 J/(mol K)
Rotational constants (GHz): 4.899, 1.433, 1.203

## CS[C@H]1N[C@@H]1Cl, C3H6ClNS

Frequencies (harmonic, cm-1): 66, 125, 157, 214, 305, 341, 452, 723, 745, 771, 883, 902, 978, 980, 1038, 1102, 1127, 1206, 1275, 1299, 1360, 1382, 1477, 1490, 3051, 3143, 3153, 3168, 3194, 3498
Zero-point energy: 56.6 kcal/mol
Entropy at 298.15 K (vibrations below 60 cm^-1 counted as 60): 357.1 J/(mol K)
Rotational constants (GHz): 7.568, 1.034, 0.981

## CS[C@H]1N[C@@H]1O, C3H7NOS

Frequencies (harmonic, cm-1): 75, 138, 160, 237, 289, 315, 403, 527, 730, 764, 850, 899, 978, 982, 1034, 1056, 1092, 1133, 1214, 1282, 1292, 1359, 1361, 1460, 1477, 1490, 3049, 3139, 3151, 3157, 3183, 3513, 3823
Zero-point energy: 65.2 kcal/mol
Entropy at 298.15 K (vibrations below 60 cm^-1 counted as 60): 352.4 J/(mol K)
Rotational constants (GHz): 8.224, 1.552, 1.425

## CS[C@H]1N[C@@H]1Oc1ccccc1, C9H11NOS

Frequencies (harmonic, cm-1): 38, 48, 77, 112, 145, 180, 226, 236, 311, 382, 420, 423, 514, 557, 600, 625, 704, 735, 765, 768, 830, 835, 842, 901, 911, 979, 982, 995, 1000, 1015, 1034, 1047, 1067, 1104, 1139, 1151, 1172, 1194, 1234, 1267, 1280, 1323, 1327, 1353, 1360, 1437, 1476, 1493, 1494, 1533, 1640, 1652, 3047, 3139, 3152, 3154, 3158, 3185, 3192, 3205, 3210, 3214, 3494
Zero-point energy: 115.9 kcal/mol
Entropy at 298.15 K (vibrations below 60 cm^-1 counted as 60): 447.7 J/(mol K)
Rotational constants (GHz): 3.161, 0.324, 0.307